## Bonds broken and formed, computed (isolated molecules, 298.15 K, bond dissociation enthalpies in kJ/mol, ±3 kJ/mol)

CC(=O)OC(CO)NC(=O)c1ccccc1 + hydrogen peroxide (OO) → peracetic acid (CC(=O)OO) + O=C(NC(O)CO)c1ccccc1: ΔH -23.6 kJ/mol
  broken: O-C in CC(=O)OC(CO)NC(=O)c1ccccc1 361.0, O-O in hydrogen peroxide (OO) 209.5
  formed: O-O in peracetic acid (CC(=O)OO) 191.6, C-O in O=C(NC(O)CO)c1ccccc1 402.5